# Enthalpies of homolysis, computed (isolated molecules, 298.15 K, ±1.9 kJ/mol)

## OCOB(O)O

{"bond": "B-O", "radicals_formed": "O[B]OCO + hydroxyl radical ([OH])", "enthalpy_of_homolysis_kj_per_mol": 624.5}
{"bond": "B-O", "radicals_formed": "[O]CO + O[B]O", "enthalpy_of_homolysis_kj_per_mol": 559.4}
{"bond": "O-H", "radicals_formed": "[O]B(O)OCO + hydrogen atom ([H])", "enthalpy_of_homolysis_kj_per_mol": 501.0}
{"bond": "O-H", "radicals_formed": "[O]COB(O)O + hydrogen atom ([H])", "enthalpy_of_homolysis_kj_per_mol": 436.1}
{"bond": "C-O", "radicals_formed": "[CH2]O + [O]B(O)O", "enthalpy_of_homolysis_kj_per_mol": 414.8}
{"bond": "C-O", "radicals_formed": "hydroxyl radical ([OH]) + [CH2]OB(O)O", "enthalpy_of_homolysis_kj_per_mol": 409.7}
{"bond": "C-H", "radicals_formed": "O[CH]OB(O)O + hydrogen atom ([H])", "enthalpy_of_homolysis_kj_per_mol": 402.4}

## C#CCC(=N)OCC(N)=O

{"bond": "C-H", "radicals_formed": "[C]#CCC(=N)OCC(N)=O + hydrogen atom ([H])", "enthalpy_of_homolysis_kj_per_mol": 560.2}
{"bond": "C-C", "radicals_formed": "[C]#C + [CH2]C(=N)OCC(N)=O", "enthalpy_of_homolysis_kj_per_mol": 496.5}
{"bond": "N-H", "radicals_formed": "C#CCC(=N)OCC([NH])=O + hydrogen atom ([H])", "enthalpy_of_homolysis_kj_per_mol": 480.2}
{"bond": "N-H", "radicals_formed": "C#CCC(=[N])OCC(N)=O + hydrogen atom ([H])", "enthalpy_of_homolysis_kj_per_mol": 421.3}
{"bond": "C-N", "radicals_formed": "C#CCC(=N)OC[C]=O + amino radical ([NH2])", "enthalpy_of_homolysis_kj_per_mol": 417.3}
{"bond": "C-O", "radicals_formed": "C#CC[C]=N + NC(=O)C[O]", "enthalpy_of_homolysis_kj_per_mol": 414.2}
{"bond": "C-H", "radicals_formed": "C#CCC(=N)O[CH]C(N)=O + hydrogen atom ([H])", "enthalpy_of_homolysis_kj_per_mol": 387.6}
{"bond": "C-C", "radicals_formed": "C#CCC(=N)O[CH2] + N[C]=O", "enthalpy_of_homolysis_kj_per_mol": 359.9}
{"bond": "C-H", "radicals_formed": "C#C[CH]C(=N)OCC(N)=O + hydrogen atom ([H])", "enthalpy_of_homolysis_kj_per_mol": 358.5}
{"bond": "C-C", "radicals_formed": "C#C[CH2] + N=[C]OCC(N)=O", "enthalpy_of_homolysis_kj_per_mol": 349.0}
{"bond": "C-O", "radicals_formed": "C#CCC(=N)[O] + [CH2]C(N)=O", "enthalpy_of_homolysis_kj_per_mol": 328.1}